Computed reaction energies (isolated molecules, 298.15 K, from a machine-learned potential, ±3 kJ/mol)

reaction,heat of reaction (kJ/mol)
C=C(C=CC1(Cl)CCC1)C(=O)OC + Cl ⇌ C=C(C=CC1CCC1)C(=O)OC + ClCl,133.9
COC(=O)C(C)(O)C=CC1CCC1 ⇌ C=C(C=CC1CCC1)C(=O)OC + O,48.1
COC(=O)C(C)C=CC1CCC1 ⇌ C=C(C=CC1CCC1)C(=O)OC + [H][H],108.9
COC(=O)C(C=CC1CCC1)CCl ⇌ C=C(C=CC1CCC1)C(=O)OC + Cl,43.2
C=C(C=CCCCC)C(=O)OC ⇌ C=C(C=CC1CCC1)C(=O)OC + [H][H],140.6
COC(=O)C(Br)(C=CC1CCC1)CBr ⇌ C=C(C=CC1CCC1)C(=O)OC + BrBr,95.7
C=C(C(=O)OC)C(Br)C(Br)C1CCC1 ⇌ C=C(C=CC1CCC1)C(=O)OC + BrBr,108.3
C=C(C(=O)OC)C1CC=CCC1C1CCC1 ⇌ C=C(C=CC1CCC1)C(=O)OC + C=CC=C,159.3
C=C(C=CC1CCC1)c1ccc(C(F)(F)F)c([N+](=O)[O-])c1 + O ⇌ C=C(C=CC1CCC1)c1ccc(C(F)(F)F)cc1 + O[N+](=O)[O-],93.4
C=C(C=CC1CC(Cl)C1)c1ccc(C(F)(F)F)cc1 + Cl ⇌ C=C(C=CC1CCC1)c1ccc(C(F)(F)F)cc1 + ClCl,134.0
C=C(C=CC(C)CC)c1ccc(C(F)(F)F)cc1 ⇌ C=C(C=CC1CCC1)c1ccc(C(F)(F)F)cc1 + [H][H],145.6
C=C(CC(Cl)C1CCC1)c1ccc(C(F)(F)F)cc1 ⇌ C=C(C=CC1CCC1)c1ccc(C(F)(F)F)cc1 + Cl,56.3
C=C(c1ccc(C(F)(F)F)cc1)C1CC=CCC1C1CCC1 ⇌ C=C(C=CC1CCC1)c1ccc(C(F)(F)F)cc1 + C=CC=C,149.7
C=C(CC(O)C1CCC1)c1ccc(C(F)(F)F)cc1 ⇌ C=C(C=CC1CCC1)c1ccc(C(F)(F)F)cc1 + O,29.3
CC(C=CC1CCC1)c1ccc(C(F)(F)F)cc1 ⇌ C=C(C=CC1CCC1)c1ccc(C(F)(F)F)cc1 + [H][H],102.4
CC(Br)(C=CC1CCC1)c1ccc(C(F)(F)F)cc1 ⇌ C=C(C=CC1CCC1)c1ccc(C(F)(F)F)cc1 + Br,47.6
C=C(C=CC(O)C#N)C1CO1 ⇌ C=C(C=CC=O)C1CO1 + C#N,32.9
C=C(CC(Br)C=O)C1CO1 ⇌ C=C(C=CC=O)C1CO1 + Br,35.6
O=CC=CC(CCl)C1CO1 ⇌ C=C(C=CC=O)C1CO1 + Cl,37.6
C=CC1CO1 + CC=CC=O ⇌ C=C(C=CC=O)C1CO1 + C,-32.1
C=C(C=CC=O)C1(Cl)CO1 + Cl ⇌ C=C(C=CC=O)C1CO1 + ClCl,123.2
C=C(C1CO1)C1CC=CCC1C=O ⇌ C=C(C=CC=O)C1CO1 + C=CC=C,133.8
C=C(C=CC(O)O)C1CO1 ⇌ C=C(C=CC=O)C1CO1 + O,11.7
C=C(CCC=O)C1CO1 ⇌ C=C(C=CC=O)C1CO1 + [H][H],93.6
C=C(C1CC=CCC1C=O)[N+](=O)[O-] ⇌ C=C(C=CC=O)[N+](=O)[O-] + C=CC=C,156.8
CC(C=CC=O)[N+](=O)[O-] ⇌ C=C(C=CC=O)[N+](=O)[O-] + [H][H],128.0
C=C(CCC=O)[N+](=O)[O-] ⇌ C=C(C=CC=O)[N+](=O)[O-] + [H][H],118.3
C=C(C)[N+](=O)[O-] + C=CC=O ⇌ C=C(C=CC=O)[N+](=O)[O-] + C,-12.9
O=CC=CC1([N+](=O)[O-])CC=CCC1 ⇌ C=C(C=CC=O)[N+](=O)[O-] + C=CC=C,171.8
C=C(C=CC(O)OC)[N+](=O)[O-] ⇌ C=C(C=CC=O)[N+](=O)[O-] + CO,37.6
C=CC(=C)[N+](=O)[O-] + CC=O ⇌ C=C(C=CC=O)[N+](=O)[O-] + C,-23.4
C=C(C=CCO)[N+](=O)[O-] ⇌ C=C(C=CC=O)[N+](=O)[O-] + [H][H],63.9